**Isomers, calculated (gas phase, 298.15 K, from a machine-learned potential, ±1.1 kJ/mol)**

**C7H13NO3S**

isomer: relative enthalpy (kJ/mol)
- C=CO[C@H](/C=C/S(C)(=O)=O)CN: 0.0
- C=CO[C@H](/C=C\S(C)(=O)=O)CN: 5.9

**C8H14O4S**

- CC(C)[C@H]1C[C@H](S(C)(=O)=O)C(=O)O1: 0.0
- CC(C)[C@H]1C[C@@H](S(C)(=O)=O)C(=O)O1: 4.0

**C7H15ClS**

- CSCC[C@H](Cl)C(C)C: 0.0
- CS[C@H](Cl)CC(C)(C)C: 3.9
- CS[C@H](Cl)CCC(C)C: 5.0

**C14H14N4O**

- Cc1ccc(NCc2nccnc2/C=C/C=O)cn1: 0.0
- Cc1ccc(NCc2nccnc2/C=C\C=O)cn1: 10.2